# Calculated enthalpies of isomers (isolated molecules, 298.15 K)

## C16H23NO6 (±1.4 kJ/mol)

isomer: enthalpy above the lowest of these (kJ/mol)
CCO[C@]1(C(=O)[C@@H]2C[C@H]2C=O)C[C@H](C(=O)O)CC[C@H]1NC(C)=O: 0.0
CCO[C@]1(C(=O)[C@H]2C[C@H]2C=O)C[C@@H](C(=O)O)CC[C@@H]1NC(C)=O: 0.9
CCO[C@]1(C(=O)[C@H]2C[C@H]2C=O)C[C@H](C(=O)O)CC[C@@H]1NC(C)=O: 25.0
CCO[C@]1(C(=O)[C@H]2C[C@H]2C=O)C[C@H](C(=O)O)CC[C@H]1NC(C)=O: 4.8

## C7H9N7O3S (±1.2 kJ/mol)

COc1nnoc1/C(O)=N/c1nnn(CSC)n1: 0.0
COc1nnoc1/C(O)=N\c1nnn(CSC)n1: 19.3

## C8H7N5O2 (±1 kJ/mol)

O/N=C/c1cc(Cc2nnon2)ccn1: 0.0
O/N=C\c1cc(Cc2nnon2)ccn1: 7.3

## C6H8N2O (±0.8 kJ/mol)

CC(=O)C[C@H]1N[C@@H]1C#N: 0.8
CC(=O)C[C@H]1N[C@H]1C#N: 0.0

## C17H16FN3OS (±1.4 kJ/mol)

C[C@]1(F)C[C@H]1Nc1cc2snnc2cc1COc1ccccc1: 4.9
C[C@]1(F)C[C@@H]1Nc1cc2snnc2cc1COc1ccccc1: 0.0

## C15H21FN4O4 (±4 kJ/mol)

CC(=O)c1c(CO)c(CN)cc(NC/C=N\O)c1NC(=O)[C@H](C)F: 243.8
NC(=O)[C@]1(F)CCC[C@@H]2O[C@H](NC(=O)Nc3ccco3)CC[C@]21N: 0.0

## C5H12O2 (±1.4 kJ/mol)

COC[C@H](C)OC: 125.7
CC(C)(CO)CO: 33.4
CCC[C@H](C)OO: 265.3
COCC(C)(C)O: 55.8
CC(C)(O)CCO: 18.2
COC(C)(C)CO: 66.0
COCC[C@H](C)O: 69.9
CO[C@H](C)CCO: 75.3
CC[C@H](C)OOC: 292.7
CC(C)CC(O)O: 0.0
C[C@H](O)CCCO: 34.0
CCC[C@H](O)OC: 47.9

## C13H16O2 (±1 kJ/mol)

C=C[C@H](O/C=C\CO)c1ccc(C)cc1: 0.6
C=C[C@H](O/C=C/CO)c1ccc(C)cc1: 0.0